Bond strengths (calculated, isolated molecules, 298.15 K, some bonds left out, from a machine-learned potential, ±0.02 eV):

FC1C=CC2=CC=CC21

bond	radicals formed	bond dissociation enthalpy (eV)
C-F	[F] + [CH]1C=CC2=CC=CC12	4.104
C-H	F[C]1C=CC2=CC=CC12 + [H]	3.591
C-H	FC1[C]=CC2=CC=CC21 + [H]	5.008
C-H	FC1C=[C]C2=CC=CC21 + [H]	4.968
C-H	FC1C=CC2=[C]C=CC21 + [H]	5.013
C-H	FC1C=CC2=C[C]=CC21 + [H]	4.982
C-H	FC1C=CC2=CC=[C]C21 + [H]	5.025
C-H	FC1C=CC2=CC=C[C]21 + [H]	3.323

CCc1ccc(F)cn1

bond	radicals formed	bond dissociation enthalpy (eV)
C-C	[CH3] + [CH2]c1ccc(F)cn1	3.425
C-C	[CH2]C + Fc1cc[c]nc1	4.330
C-F	CCc1cc[c]cn1 + [F]	5.445
C-H	[CH2]Cc1ccc(F)cn1 + [H]	4.421
C-H	CCc1[c]cc(F)cn1 + [H]	4.884
C-H	CCc1c[c]c(F)cn1 + [H]	4.961
C-H	CCc1ccc(F)[c]n1 + [H]	4.670